Molecules in contact, calculated (isolated molecules, best geometry found, against the relaxed molecules far apart, from a machine-learned potential, ±0.4 kJ/mol):

pair: binding energy (kJ/mol)
Fc1ccccc1 with Cc1ccccc1: 18